## Computed isomers of C7H15NO (isolated molecules, 298.15 K, machine-learned potential, ±0.008 eV)

{"isomer": "CC(C)(C)[C@H]1O[C@H]1CN", "enthalpy_above_the_lowest_of_these_ev": 0.202}
{"isomer": "CC(C)(C)[C@H]1O[C@@H]1CN", "enthalpy_above_the_lowest_of_these_ev": 0.000}